Electron affinities of radicals, computed (gas phase, 298.15 K, ±0.5 kcal/mol)

radical: anion; electron affinity (kcal/mol)
- O=C1[CH]CN1: O=C1[CH-]CN1; 38.3
- O=C1[CH]C([SiH3])N1: O=C1[CH-]C([SiH3])N1; 44.9
- O=C1NC(C2CO2)[C]1F: O=C1NC(C2CO2)[C-]1F; 46.3
- O=C1NC(CO)[C]1F: O=C1NC(CO)[C-]1F; 46.6
- O=C1[CH]C(O)N1: O=C1[CH-]C(O)N1; 47.3
- O=C1NC[C]1Br: O=C1NC[C-]1Br; 47.4
- O=C1[CH]C(F)N1: O=C1[CH-]C(F)N1; 50.5
- O=C1NC(CCl)[C]1S: O=C1NC(CCl)[C-]1S; 51.3
- O=C1NC[C]1B(O)O: O=C1NC[C-]1B(O)O; 53.4
- [O]CC1C(=O)NC1Br: O=C1NC(Br)C1C[O-]; 60.8
- O=C1[CH]C([N+](=O)[O-])N1: O=C1[CH-]C([N+](=O)[O-])N1; 61.7
- [O]CC1NC(=O)C1F: O=C1NC(C[O-])C1F; 62.0
- O=C1CC[N]1: O=C1CC[N-]1; 62.0
- O=C1NC(CCl)C1[S]: O=C1NC(CCl)C1[S-]; 64.1
- O=C1NC(O)[C]1C(F)F: O=C1NC(O)[C-]1C(F)F; 64.3
- O=C1CC([SiH3])[N]1: O=C1CC([SiH3])[N-]1; 64.8
- O=C1[N]CC1B(O)O: O=C1[N-]CC1B(O)O; 70.9
- O=C1CC(O)[N]1: O=C1CC(O)[N-]1; 72.5
- [O]C1NC(=O)C1C(F)F: O=C1NC([O-])C1C(F)F; 74.3
- O=C1[N]CC1Br: O=C1[N-]CC1Br; 75.2
- O=C1CC(F)[N]1: O=C1CC(F)[N-]1; 77.1
- O=C1[N]C(C2CO2)C1F: O=C1[N-]C(C2CO2)C1F; 77.3
- [O]B(O)C1CNC1=O: O=C1NCC1B([O-])O; 77.7
- O=C1[N]C(CO)C1F: O=C1[N-]C(CO)C1F; 79.6
- O=C1[N]C(O)C1C(F)F: O=C1[N-]C(O)C1C(F)F; 82.0
- O=C1CC([N+](=O)[O-])[N]1: O=C1CC([N+](=O)[O-])[N-]1; 87.6